**Geometry and vibrations, calculated (gas phase, Å, at the energy minimum)**

CP(C)CC[C@@H](S)Br, C5H12BrPS

Harmonic vibrations (cm^-1): 29, 39, 85, 148, 180, 191, 205, 211, 248, 265, 283, 303, 353, 457, 540, 652, 704, 730, 740, 804, 825, 869, 918, 934, 962, 974, 1005, 1103, 1145, 1195, 1241, 1285, 1316, 1325, 1334, 1377, 1456, 1467, 1471, 1476, 1480, 1486, 2696, 3021, 3024, 3026, 3033, 3075, 3090, 3111, 3114, 3118, 3125, 3130
Zero-point energy: 4.363 eV
Entropy at 298.15 K (vibrations below 60 cm^-1 counted as 60): 455.9 J/(mol K)
Rotational constants (GHz): 1.408, 0.505, 0.400

20
C5H12BrPS
H 1.142 -2.487 1.324
H -0.642 1.685 0.461
C 0.649 -2.662 0.366
H -0.752 -1.043 2.310
H -0.837 0.908 -1.937
C 0.807 0.110 0.147
H -1.985 -0.156 1.390
H 1.407 -2.825 -0.399
H 0.977 2.265 0.107
H 1.163 0.077 1.180
H -2.085 -1.906 1.517
H -0.147 4.028 -1.308
C -0.175 1.702 -1.599
P -0.416 -1.249 -0.119
C 0.244 1.497 -0.152
H 0.044 -3.565 0.438
C -1.393 -1.070 1.427
H 1.664 -0.086 -0.501
Br 1.396 1.542 -2.773
S -1.061 3.234 -1.879

CS(=O)(=O)[C@@H](Br)CCC(=O)O, C5H9BrO4S

Harmonic vibrations (cm^-1): 31, 41, 48, 96, 145, 174, 184, 206, 261, 271, 275, 346, 374, 481, 505, 516, 547, 617, 637, 662, 765, 794, 826, 894, 974, 978, 993, 1040, 1114, 1158, 1183, 1192, 1226, 1242, 1310, 1336, 1353, 1383, 1399, 1436, 1458, 1464, 1466, 1484, 1812, 3062, 3065, 3067, 3108, 3117, 3143, 3167, 3189, 3771
Zero-point energy: 4.054 eV
Entropy at 298.15 K (vibrations below 60 cm^-1 counted as 60): 472.9 J/(mol K)
Rotational constants (GHz): 0.985, 0.484, 0.380

20
C5H9BrO4S
H -1.491 0.974 3.731
H 1.286 0.436 -2.764
C 0.671 -0.102 -2.042
H 0.069 1.710 -1.071
O 1.546 -2.103 -2.924
H 1.964 -2.937 -2.676
C -1.524 0.361 2.833
O 0.819 1.274 2.188
C 1.332 -1.427 -1.781
H -2.537 0.284 2.455
H -0.021 -0.838 0.611
C -0.420 0.108 0.254
H -0.280 -0.298 -2.539
C 0.483 0.741 -0.793
O 1.642 -1.861 -0.701
O -1.184 2.419 1.270
H 1.446 0.912 -0.311
Br -2.197 -0.254 -0.434
S -0.516 1.218 1.667
H -1.088 -0.615 3.027

CS(=O)(=O)[C@@H](Br)CCCCl, C5H10BrClO2S

Harmonic vibrations (cm^-1): 30, 52, 58, 110, 126, 150, 194, 231, 239, 273, 283, 346, 359, 466, 517, 530, 638, 690, 750, 794, 806, 876, 972, 977, 1012, 1036, 1072, 1110, 1151, 1179, 1192, 1246, 1263, 1319, 1346, 1353, 1356, 1386, 1416, 1458, 1463, 1482, 1494, 1497, 3038, 3052, 3066, 3080, 3092, 3104, 3115, 3153, 3166, 3191
Zero-point energy: 4.175 eV
Entropy at 298.15 K (vibrations below 60 cm^-1 counted as 60): 471.8 J/(mol K)
Rotational constants (GHz): 0.928, 0.400, 0.301

20
C5H10BrClO2S
H -1.216 1.166 1.822
H 0.245 2.006 1.314
H 0.033 -1.513 -3.955
C 0.198 -0.081 0.782
H -0.186 -1.025 1.172
S 0.288 -1.144 -1.703
H -1.523 -1.028 -3.218
Cl 2.222 0.863 3.103
H 0.126 -0.092 3.530
C -0.133 1.067 1.723
Br -2.301 0.116 -0.630
O 1.688 -0.856 -1.814
C -0.459 -0.827 -3.270
H 0.131 1.661 3.781
H -0.256 0.201 -3.558
C -0.362 0.133 -0.612
H -0.057 1.088 -1.036
C 0.433 0.863 3.111
O -0.153 -2.420 -1.230
H 1.281 -0.177 0.686

CS(=O)(=O)[C@@H](Br)CCOc1ccccc1, C10H13BrO3S

Harmonic vibrations (cm^-1): 20, 33, 40, 55, 85, 131, 165, 174, 203, 216, 241, 268, 282, 346, 364, 418, 424, 449, 506, 515, 534, 614, 622, 629, 702, 764, 766, 795, 813, 832, 897, 903, 957, 974, 978, 982, 998, 1015, 1046, 1080, 1095, 1106, 1119, 1171, 1177, 1195, 1201, 1212, 1266, 1280, 1319, 1332, 1353, 1359, 1382, 1394, 1424, 1457, 1463, 1477, 1492, 1521, 1537, 1638, 1653, 3025, 3058, 3066, 3076, 3117, 3134, 3167, 3185, 3191, 3192, 3204, 3212, 3221
Zero-point energy: 5.970 eV
Entropy at 298.15 K (vibrations below 60 cm^-1 counted as 60): 527.6 J/(mol K)
Rotational constants (GHz): 0.851, 0.190, 0.175

28
C10H13BrO3S
H 2.485 -0.442 1.840
H -1.375 -0.254 -1.121
H 1.280 -1.195 -2.313
H -3.593 -0.792 -2.565
H -3.478 -1.246 -4.286
H 2.291 0.014 -0.401
C 0.691 -0.480 -1.739
C 0.780 0.866 1.641
H 1.487 1.852 5.312
S -1.395 -0.843 -3.410
O 0.450 0.586 0.348
H 0.738 0.487 -2.243
C 2.091 0.648 3.644
H 2.920 0.193 4.167
C 1.261 -0.347 -0.345
C 1.289 1.577 4.287
O -1.415 0.553 -3.737
C -3.064 -1.401 -3.292
C -0.763 -0.917 -1.727
C 1.846 0.284 2.319
C -0.032 1.803 2.281
H -3.082 -2.453 -3.027
O -0.656 -1.762 -4.220
Br -0.975 -2.699 -0.996
H -0.409 2.881 4.085
H 1.254 -1.309 0.172
H -0.851 2.242 1.730
C 0.224 2.153 3.596

CS(=O)(=O)[C@@H](Br)CCc1ccc(C#N)cc1, C11H12BrNO2S

Harmonic vibrations (cm^-1): 22, 28, 37, 51, 92, 109, 147, 161, 166, 201, 228, 261, 274, 335, 346, 362, 383, 408, 419, 502, 504, 538, 548, 573, 626, 656, 686, 742, 762, 794, 818, 838, 858, 894, 968, 973, 978, 981, 992, 1024, 1041, 1096, 1127, 1161, 1180, 1199, 1205, 1218, 1224, 1238, 1310, 1318, 1342, 1354, 1373, 1383, 1392, 1445, 1458, 1463, 1484, 1497, 1548, 1612, 1660, 2280, 3050, 3057, 3065, 3101, 3108, 3116, 3166, 3180, 3185, 3190, 3209, 3210
Zero-point energy: 5.798 eV
Entropy at 298.15 K (vibrations below 60 cm^-1 counted as 60): 542.9 J/(mol K)
Rotational constants (GHz): 0.621, 0.199, 0.184

28
C11H12BrNO2S
Br -1.930 -0.463 -2.281
C 1.584 -2.498 0.614
S -2.498 1.855 -0.341
H -4.290 0.360 -0.705
H 0.960 -0.075 -2.494
C 2.416 -0.556 1.791
C 2.115 0.231 0.691
H 1.381 -3.559 0.591
H -1.035 0.034 -0.025
C 1.549 -0.327 -0.458
C 2.149 -1.927 1.754
H -0.269 2.052 -2.195
C 1.182 0.546 -1.627
H 0.240 2.137 -0.510
O -2.889 2.656 -1.459
C -1.243 0.681 -0.875
H -4.575 1.560 0.591
C -0.014 1.452 -1.322
H 2.855 -0.121 2.677
O -1.944 2.471 0.831
C -3.864 0.859 0.159
H -3.530 0.151 0.912
H 0.846 -2.139 -1.364
H 2.323 1.292 0.725
C 2.458 -2.748 2.889
C 1.288 -1.697 -0.481
H 2.026 1.184 -1.893
N 2.707 -3.412 3.804

CS(=O)(=O)[C@@H](Br)CCc1ccc(N)cc1, C10H14BrNO2S

Harmonic vibrations (cm^-1): 24, 31, 36, 52, 118, 123, 148, 172, 200, 259, 273, 275, 285, 315, 346, 368, 404, 414, 420, 486, 505, 527, 559, 625, 634, 652, 728, 748, 762, 794, 832, 833, 846, 884, 954, 968, 972, 973, 980, 1020, 1034, 1089, 1101, 1143, 1161, 1180, 1199, 1203, 1224, 1238, 1306, 1309, 1334, 1352, 1355, 1373, 1381, 1390, 1458, 1464, 1472, 1484, 1496, 1560, 1633, 1658, 1676, 3047, 3050, 3065, 3095, 3103, 3113, 3164, 3166, 3167, 3181, 3184, 3189, 3566, 3669
Zero-point energy: 6.297 eV
Entropy at 298.15 K (vibrations below 60 cm^-1 counted as 60): 531.6 J/(mol K)
Rotational constants (GHz): 0.659, 0.242, 0.216

29
C10H14BrNO2S
C 1.556 -0.919 -1.060
H 1.064 -0.033 2.990
H 0.908 2.375 -0.740
H 0.274 2.085 -3.098
C 1.199 -1.091 -2.389
S -1.731 -0.804 2.657
H 2.796 0.078 1.222
H -4.024 -0.926 2.735
H 1.276 -2.069 -2.847
H 0.836 -1.283 1.767
O -1.588 -2.115 2.090
O -1.488 -0.594 4.051
Br -0.890 2.105 2.151
C -0.622 0.238 1.701
C 0.636 1.237 -2.531
C 1.463 0.327 -0.438
C 0.809 -0.205 1.944
H 0.363 0.638 -5.030
C 1.808 0.494 1.018
N 0.319 -0.194 -4.465
H -3.485 0.779 2.673
H 1.852 1.555 1.263
H -0.905 0.130 0.656
H -3.478 -0.232 1.186
H 1.913 -1.773 -0.497
C -3.347 -0.216 2.264
C 0.735 -0.011 -3.144
C 0.995 1.397 -1.197
H 0.754 -0.973 -4.931